# Computed conformers of NC(=O)CSSCBr (gas phase, atoms numbered as in the SMILES, hydrogens last, machine-learned potential, ±0.4 kJ/mol)

conformer: shape, relative energy (kJ/mol)
- 1: H9-N1-C2-O3 176°; N1-C2-C4-S5 22°; C2-C4-S5-S6 80°; C4-S5-S6-C7 -82°; S5-S6-C7-Br8 -59°, 0.00
- 2: H9-N1-C2-O3 173°; N1-C2-C4-S5 27°; C2-C4-S5-S6 66°; C4-S5-S6-C7 94°; S5-S6-C7-Br8 -75°, 2.38
- 3: H9-N1-C2-O3 167°; N1-C2-C4-S5 79°; C2-C4-S5-S6 -76°; C4-S5-S6-C7 -91°; S5-S6-C7-Br8 76°, 3.10
- 4: H9-N1-C2-O3 -8°; N1-C2-C4-S5 -37°; C2-C4-S5-S6 -59°; C4-S5-S6-C7 -83°; S5-S6-C7-Br8 -70°, 5.04
- 5: H9-N1-C2-O3 168°; N1-C2-C4-S5 34°; C2-C4-S5-S6 62°; C4-S5-S6-C7 86°; S5-S6-C7-Br8 179°, 7.66